Calculated enthalpies of isomers of C12H18O2 (gas phase, 298.15 K, ±1 kJ/mol)

isomer: ΔH relative to the lowest isomer listed (kJ/mol)
C=CC[C@H](C=C)C[C@@H](C=C)C(=O)OC: 4
C=CC[C@H](C=C)C[C@H](C=C)C(=O)OC: 0